## Electron affinities of radicals (calculated, gas phase, 298.15 K, ±0.6 kcal/mol)

| radical | anion | electron affinity (kcal/mol) |
| --- | --- | --- |
| CC(=O)OCOC(=O)N[CH]C(N)=O | CC(=O)OCOC(=O)N[CH-]C(N)=O | 34.6 |
| [CH2]C(=O)OCOC(=O)NCC(N)=O | [CH2-]C(=O)OCOC(=O)NCC(N)=O | 65.1 |
| CC(=O)OCOC(=O)[N]CC(N)=O | CC(=O)OCOC(=O)[N-]CC(N)=O | 81.8 |
| CC(=O)OCOC(=O)NCC([NH])=O | CC(=O)OCOC(=O)NCC([NH-])=O | 82.2 |